## Proton affinities, computed (isolated molecules, 298.15 K, from a machine-learned potential, ±0.4 kcal/mol)

### NCCOCO

ion formed,atom,proton affinity (kcal/mol)
[NH3+]CCOCO,N,224.2

### NCCOC[N+](=O)[O-]

ion formed,atom,proton affinity (kcal/mol)
[NH3+]CCOC[N+](=O)[O-],N,222.2

### NCOCC=O

ion formed,atom,proton affinity (kcal/mol)
[NH3+]COCC=O,N,220.9